Distorted molecules: calculated positions (Å) and forces (kcal/mol/Å, ±0.2); atoms in the order of the SMILES, hydrogens last

## C=CO[C@H](/C=C\C1CCC1)CC

Energy above the relaxed shape: 7.0 kcal/mol

C1: at (-2.087, 1.039, 1.927); force (-4.4, 12.9, -29.6)
C2: at (-1.476, 0.289, 2.818); force (2.5, -17.8, 39.2)
O3: at (-0.374, -0.488, 2.688); force (2.5, -2.7, -15.7)
C4: at (0.244, -0.509, 1.382); force (8.6, 47.1, 3.1)
C5: at (-0.541, -1.315, 0.414); force (-10.9, -9.1, -5.3)
C6: at (-0.752, -1.036, -0.885); force (15.9, 0.8, 25.7)
C7: at (-0.245, 0.131, -1.633); force (-9.7, 6.6, 15.4)
C8: at (0.569, -0.082, -2.896); force (38.3, -26.1, -14.5)
C9: at (-0.144, 1.091, -3.542); force (4.0, 29.9, -16.6)
C10: at (-1.276, 0.885, -2.491); force (4.8, 4.9, -22.5)
C11: at (1.650, -1.021, 1.587); force (-2.7, -44.3, 28.1)
C12: at (2.509, -0.198, 2.544); force (-32.5, 14.4, -0.9)
H13: at (-2.949, 1.610, 2.191); force (-6.8, 2.4, 8.5)
H14: at (-1.792, 1.117, 0.890); force (3.0, -2.4, 2.0)
H15: at (-1.843, 0.203, 3.855); force (4.4, 3.7, -15.3)
H16: at (0.328, 0.571, 1.046); force (-4.2, -23.8, 5.9)
H17: at (-0.967, -2.218, 0.861); force (1.4, 4.4, -6.2)
H18: at (-1.319, -1.727, -1.461); force (-10.3, -12.6, -9.0)
H19: at (0.283, 0.832, -0.994); force (-0.1, 2.5, 3.7)
H20: at (1.686, -0.032, -2.823); force (-21.2, -2.2, 0.8)
H21: at (0.309, -1.054, -3.361); force (1.4, 12.1, 2.7)
H22: at (-0.395, 1.021, -4.622); force (2.5, 1.3, 16.5)
H23: at (0.440, 2.056, -3.381); force (-19.6, -26.5, -2.4)
H24: at (-2.032, 0.201, -2.896); force (2.8, 2.8, 4.4)
H25: at (-1.746, 1.777, -2.113); force (-5.2, 3.5, 7.3)
H26: at (1.532, -2.076, 2.031); force (6.7, 29.3, -17.1)
H27: at (2.140, -1.126, 0.623); force (-0.4, -0.3, -3.1)
H28: at (3.466, -0.638, 2.636); force (24.2, -7.8, 0.9)
H29: at (2.060, -0.153, 3.550); force (2.4, 0.9, -11.3)
H30: at (2.603, 0.823, 2.152); force (2.7, -3.8, 5.3)

## C=C[C@H](CF)N/C=C/C(F)F

Energy above the relaxed shape: 10.2 kcal/mol

C1: at (0.127, -1.991, 1.484); force (-95.4, 51.5, -23.8)
C2: at (-0.753, -0.961, 1.212); force (5.7, -40.3, 17.9)
C3: at (-0.386, 0.502, 1.081); force (52.4, -38.4, 0.7)
C4: at (-0.993, 1.324, 2.167); force (15.4, 34.0, 2.7)
F5: at (-2.360, 1.314, 2.027); force (-15.0, 3.4, -4.5)
N6: at (-0.764, 1.024, -0.195); force (-21.5, 17.0, -9.0)
C7: at (-0.142, 0.657, -1.376); force (-52.8, 30.2, 32.7)
C8: at (0.939, -0.046, -1.498); force (66.7, -41.3, -4.4)
C9: at (1.500, -0.295, -2.840); force (9.0, -10.5, 0.2)
F10: at (2.773, 0.196, -2.996); force (-4.7, -1.3, 6.2)
F11: at (1.612, -1.650, -3.065); force (-0.7, 7.5, 1.1)
H12: at (-0.257, -2.985, 1.550); force (4.0, -10.2, 3.2)
H13: at (1.116, -1.748, 1.532); force (60.4, 3.4, 6.5)
H14: at (-1.841, -1.161, 1.140); force (17.2, -0.2, -0.8)
H15: at (0.765, 0.521, 1.192); force (-36.8, 9.4, -3.6)
H16: at (-0.789, 0.936, 3.158); force (7.2, -1.2, 1.2)
H17: at (-0.624, 2.385, 2.056); force (-11.7, -22.7, 6.4)
H18: at (-1.750, 1.319, -0.238); force (23.7, -7.2, -4.4)
H19: at (-0.633, 1.051, -2.232); force (-6.6, 5.6, -14.4)
H20: at (1.489, -0.530, -0.684); force (-8.8, 7.8, -5.9)
H21: at (0.913, 0.124, -3.636); force (-8.0, 3.4, -7.9)

## COC(=O)C[C@H](CC(C)=O)C(=O)O

Energy above the relaxed shape: 42.5 kcal/mol

C1: at (-2.210, -3.315, -1.103); force (43.2, 34.2, -24.8)
O2: at (-0.791, -2.799, -1.292); force (-62.3, 40.7, 11.1)
C3: at (-0.757, -1.451, -0.936); force (-16.1, -38.4, 34.0)
O4: at (-1.630, -0.827, -0.359); force (4.3, -23.8, -25.6)
C5: at (0.579, -0.937, -1.132); force (24.5, 66.6, -49.3)
C6: at (0.776, 0.499, -0.491); force (96.5, -70.4, -61.3)
C7: at (0.909, 0.476, 0.944); force (-53.0, 4.8, 89.7)
C8: at (1.490, 1.758, 1.561); force (100.6, -35.1, -124.7)
C9: at (0.985, 2.221, 2.757); force (-102.8, -7.9, 113.3)
O10: at (2.497, 2.230, 0.957); force (-55.3, -11.8, 39.8)
C11: at (-0.128, 1.481, -1.002); force (-10.3, 11.2, 39.9)
O12: at (-0.574, 2.323, -0.293); force (-22.4, 45.9, 24.5)
O13: at (-0.412, 1.352, -2.240); force (-54.6, 43.8, -100.2)
H14: at (-2.097, -4.290, -1.455); force (-5.6, -34.0, -15.1)
H15: at (-2.930, -2.712, -1.682); force (11.4, -7.2, 8.5)
H16: at (-2.405, -3.318, -0.071); force (-10.6, 4.6, 27.4)
H17: at (1.336, -1.586, -0.793); force (15.7, -21.5, 15.3)
H18: at (0.780, -0.860, -2.251); force (-8.4, -0.9, 29.5)
H19: at (1.841, 0.771, -0.885); force (-39.0, -1.6, 10.8)
H20: at (-0.088, 0.279, 1.462); force (19.6, 9.4, -19.5)
H21: at (1.480, -0.355, 1.345); force (14.5, -2.5, -8.3)
H22: at (-0.130, 2.523, 2.599); force (41.7, -9.5, 3.8)
H23: at (1.491, 3.016, 3.222); force (17.9, 25.3, 3.5)
H24: at (0.881, 1.397, 3.619); force (7.3, 30.3, -48.4)
H25: at (-1.048, 2.131, -2.532); force (43.2, -52.0, 25.9)